Computed bonds broken and formed (gas phase, 298.15 K, bond dissociation enthalpies in kcal/mol, ±0.5 kcal/mol):

COc1cc(NC(C)=O)no1 + F (hydrogen fluoride) → CF (fluoromethane) + CC(=O)Nc1cc(O)on1; broken C-O in COc1cc(NC(C)=O)no1 55.2, F-H in F (hydrogen fluoride) 136.3; formed C-F in CF (fluoromethane) 110.3, O-H in CC(=O)Nc1cc(O)on1 77.1; ΔH 191.5 - 187.4 = 4.1 kcal/mol

COc1cc(OC(C)=O)on1 + C (methane) → CC(C)=O (acetone) + COc1cc(O)on1; broken C-O in COc1cc(OC(C)=O)on1 65.1, C-H in C (methane) 104.7; formed C-C in CC(C)=O (acetone) 84.2, O-H in COc1cc(O)on1 78.6; ΔH 169.8 - 162.8 = 7.0 kcal/mol

COc1cc(SC)no1 + N (ammonia) → CSN + COc1ccno1; broken S-C in COc1cc(SC)no1 91.3, N-H in N (ammonia) 107.2; formed S-N in CSN 67.1, C-H in COc1ccno1 115.9; ΔH 198.5 - 183.0 = 15.5 kcal/mol